Reaction enthalpies from bond strengths (calculated, isolated molecules, 298.15 K, bond dissociation enthalpies in kcal/mol, ±0.5 kcal/mol):

N#CN1CC(S)CC1=O + chloromethane (CCl) → acetonitrile (CC#N) + O=C1CC(S)CN1Cl; broken C-N in N#CN1CC(S)CC1=O 116.0, C-Cl in chloromethane (CCl) 83.6; formed C-C in acetonitrile (CC#N) 122.3, N-Cl in O=C1CC(S)CN1Cl 63.9; ΔH 199.6 - 186.2 = 13.4 kcal/mol